A distorted molecule, calculated positions (pm), displacements from the relaxed shape (pm), forces (nN, ±0.014) and work on the way back, half of force times distance (zJ). Atoms in the order of the SMILES, hydrogens last

NC[C@H](CC(=O)O)[C@H]1CO1

atom x y z dx dy dz Fx Fy Fz work
N1 42.3 99.0 210.9 1.7 -3.4 3.8 -0.066 1.884 -1.863 7
C2 14.9 135.9 65.4 0.0 0.6 -0.8 0.877 -0.238 1.365 1
C3 -18.4 12.3 -15.5 0.4 1.8 -0.7 -1.844 -1.155 1.842 2
C4 97.0 -86.5 -23.9 -0.4 4.1 -1.6 0.589 -1.522 -1.230 2
C5 91.1 -197.7 75.7 -0.6 5.1 -4.2 -0.027 -5.445 2.412 19
O6 90.0 -318.0 49.1 1.5 0.7 1.3 -0.091 3.222 -1.016 0
O7 90.4 -168.2 207.3 -0.9 -2.2 -0.8 0.318 3.087 -1.298 3
C8 -57.4 52.7 -150.7 -0.8 -0.1 3.5 -0.368 1.210 -3.268 6
C9 -164.9 -12.2 -227.1 0.2 0.1 -0.2 -0.157 0.402 -0.212 0
O10 -185.1 119.1 -169.2 -1.9 1.9 -1.4 1.003 -0.954 0.182 2
H11 95.4 177.2 250.3 0.6 1.9 -1.1 -0.352 -0.734 0.009 1
H12 -46.8 99.2 259.7 0.0 2.3 1.9 0.145 -0.179 0.042 0
H13 108.6 178.4 24.3 2.9 -1.4 -0.7 -0.781 -0.116 0.404 1
H14 -65.9 209.1 54.2 -0.2 1.1 -0.3 0.325 -0.115 0.254 0
H15 -109.0 -39.5 27.6 -2.1 -2.3 -1.5 1.359 0.778 -0.182 2
H16 97.8 -139.5 -122.3 -0.4 -0.3 -2.8 0.071 0.952 1.077 2
H17 194.7 -39.7 -8.4 2.1 -1.6 2.2 -0.190 0.401 -0.361 1
H18 94.3 -67.0 213.8 5.9 0.5 -1.2 -0.443 -1.514 0.572 2
H19 24.6 98.4 -208.6 1.8 -0.9 3.6 -0.698 -0.161 0.204 0
H20 -220.7 -90.9 -177.0 -1.1 1.5 1.6 0.052 0.099 -0.218 0
H21 -166.0 -15.1 -337.7 -1.4 -2.0 -2.7 0.281 0.097 1.283 2

Sum of the work: 52 zJ. Energy above the relaxed shape: 52 zJ